Calculated forces (eV/Å, ±0.009) and positions (Å), a distorted molecule. Atoms in the order of the SMILES, hydrogens last

COC[C@H](O)[C@H](O)CNC(C)=O

Energy above the relaxed shape: 0.29 eV

atom Fx Fy Fz x y z
C1 -0.03 0.30 -0.20 -0.91 -3.57 2.04
O2 -0.80 -0.73 -0.02 -0.76 -2.58 1.04
C3 0.36 -0.34 -1.06 0.18 -1.60 1.38
C4 0.43 -0.08 0.09 0.27 -0.67 0.18
O5 1.13 2.42 0.56 0.60 -1.41 -1.01
C6 -0.87 -0.24 -0.07 1.34 0.39 0.40
O7 -0.04 0.55 -0.13 0.96 1.18 1.50
C8 0.38 0.62 1.42 1.56 1.18 -0.90
N9 1.07 -1.03 -0.51 0.35 1.57 -1.59
C10 -1.68 1.69 1.72 -0.46 2.51 -1.18
C11 2.38 -0.18 0.22 -1.70 2.80 -2.07
O12 -0.16 -0.63 -1.60 -0.31 3.09 -0.08
H13 0.46 -0.21 0.20 0.02 -4.10 2.18
H14 -0.12 0.21 -0.13 -1.65 -4.30 1.73
H15 -0.01 0.01 -0.07 -1.22 -3.13 3.00
H16 -0.30 0.76 0.76 -0.11 -1.10 2.27
H17 0.45 -0.13 0.04 1.14 -2.07 1.55
H18 -0.12 -0.01 -0.17 -0.69 -0.17 0.08
H19 -1.43 -2.28 -0.01 0.09 -2.17 -0.96
H20 0.25 0.13 -0.12 2.26 -0.13 0.67
H21 0.22 -0.38 0.09 0.49 1.97 1.15
H22 -0.02 -0.17 -0.25 2.10 2.09 -0.60
H23 0.16 -0.16 -0.60 2.18 0.58 -1.53
H24 -0.30 -0.12 -0.45 0.13 1.02 -2.39
H25 -0.09 -0.09 -0.38 -1.64 2.26 -2.99
H26 -0.11 0.40 -0.08 -1.73 3.86 -2.25
H27 -1.23 -0.31 0.74 -2.55 2.50 -1.53